# Geometry of CS[C@H]1CCC[C@@H]2CCC[C@H](Nc3ccc(C(F)F)cc3)[C@@H]21, C18H25F2NS (calculated, gas phase, Å, at the energy minimum)

47
CS[C@H]1CCC[C@@H]2CCC[C@H](Nc3ccc(C(F)F)cc3)[C@@H]21
C 1.6791 2.3713 0.5740
H -0.7941 0.8003 0.2250
H -3.6133 1.4724 -3.3001
H 2.4252 -0.7659 1.2231
C 2.0427 1.8670 1.9655
H 0.4811 -2.3474 0.7010
C -2.4739 0.8362 -5.6709
H 1.7787 0.1761 3.2356
H 1.4322 -0.7722 -0.8340
H 1.7118 1.6457 -1.4687
C -0.0587 0.0296 -2.8777
F -1.7429 1.7140 -6.4192
C -0.8405 -1.4407 2.1380
C -1.8933 0.6795 -4.3100
H -0.0386 -0.1357 -5.0083
H -0.3133 -0.8057 4.1206
C 1.1040 0.0339 -0.1743
C 0.6421 -4.2318 2.8335
C 1.3713 -0.4680 1.2571
S 1.5718 -2.6915 2.7823
H -1.4518 -1.0916 1.3044
H 1.8709 2.6425 2.7149
C -0.1557 0.8847 2.8168
F -2.4481 -0.3431 -6.3560
H -0.1221 1.5915 3.6490
H 3.1142 1.6460 1.9797
H -1.8688 -0.2042 3.5681
C 0.5633 -1.7326 1.6016
H -1.2975 -2.3680 2.4858
C -0.6122 0.1625 -4.1414
H -0.7399 1.3798 2.0344
C -0.8435 -0.4038 3.2540
N -0.3112 0.2336 -0.4508
H 0.6288 2.6753 0.5389
H 2.9975 1.0157 -0.4456
H -2.6499 1.2323 -1.0515
H -3.5035 1.1915 -5.6547
C -2.6165 1.0653 -3.1866
H -0.3087 -4.1179 3.3480
H 1.2523 -4.9459 3.3813
H 0.9409 -0.3663 -2.7825
H 0.4761 -4.6097 1.8260
C -2.0742 0.9351 -1.9191
C 1.2763 0.6032 2.3611
C 1.9377 1.2864 -0.4635
C -0.7871 0.4086 -1.7395
H 2.2614 3.2617 0.3347

Rotational constants (GHz): 0.489, 0.113, 0.104